## Reaction enthalpies from bond strengths (computed, isolated molecules, 298.15 K, bond dissociation enthalpies in kJ/mol, ±2 kJ/mol)

COCC(O)CC(=O)CCC(=O)O + Cl (hydrogen chloride) → COCC(O)Cl + CC(=O)CCC(=O)O; broken C-C in COCC(O)CC(=O)CCC(=O)O 344, Cl-H in Cl (hydrogen chloride) 431; formed C-Cl in COCC(O)Cl 345, C-H in CC(=O)CCC(=O)O 405; ΔH 775 - 750 = 25 kJ/mol